## Bonds broken and formed, calculated (isolated molecules, 298.15 K, bond dissociation enthalpies in kJ/mol, ±1.7 kJ/mol)

[O-][N+]#CBr + N -> NBr + C#[N+][O-]: ΔH 54.0 kJ/mol
  broken: Br-C in [O-][N+]#CBr 261.3, N-H in N 448.6
  formed: Br-N in NBr 217.8, C-H in C#[N+][O-] 438.1